# Bond strengths, computed (gas phase, 298.15 K, some bonds left out, ±0.5 kcal/mol)

## Oc1cc(F)n[nH]1

| bond | radicals formed | bond dissociation enthalpy (kcal/mol) |
| --- | --- | --- |
| C-O | [OH] (hydroxyl radical) + Fc1c[c][nH]n1 | 116.3 |
| C-F | Oc1c[c]n[nH]1 + [F] (fluorine atom) | 129.4 |
| O-H | [O]c1cc(F)n[nH]1 + [H] (hydrogen atom) | 77.3 |
| C-H | Oc1[c]c(F)n[nH]1 + [H] (hydrogen atom) | 122.6 |
| N-H | OC1=CC(F)=N[N]1 + [H] (hydrogen atom) | 94.1 |

## COC(O)(n1cnnn1)C1(CC(=O)n2ccnn2)CCCN1

| bond | radicals formed | bond dissociation enthalpy (kcal/mol) |
| --- | --- | --- |
| C-O | C[O] (methoxy radical) + O=C(CC1([C](O)n2cnnn2)CCCN1)n1ccnn1 | 90.2 |
| C-O | CO[C](n1cnnn1)C1(CC(=O)n2ccnn2)CCCN1 + [OH] (hydroxyl radical) | 104.7 |
| C-N | CO[C](O)C1(CC(=O)n2ccnn2)CCCN1 + C1=NN=N[N]1 | 100.9 |
| C-C | CO[C](O)n1cnnn1 + O=C(C[C]1CCCN1)n1ccnn1 | 81.7 |
| C-C | COC(O)([C]1CCCN1)n1cnnn1 + [CH2]C(=O)n1ccnn1 | 79.6 |
| C-C | [CH2]C1(C(O)(OC)n2cnnn2)CCCN1 + O=[C]n1ccnn1 | 95.9 |
| C-N | COC(O)(n1cnnn1)C1(C[C]=O)CCCN1 + C1=CN=N[N]1 | 97.0 |
| C-H | [CH2]OC(O)(n1cnnn1)C1(CC(=O)n2ccnn2)CCCN1 + [H] (hydrogen atom) | 99.6 |
| C-H | COC(O)(n1[c]nnn1)C1(CC(=O)n2ccnn2)CCCN1 + [H] (hydrogen atom) | 120.4 |
| C-H | COC(O)(n1cnnn1)C1([CH]C(=O)n2ccnn2)CCCN1 + [H] (hydrogen atom) | 94.4 |
| C-H | COC(O)(n1cnnn1)C1(CC(=O)n2[c]cnn2)CCCN1 + [H] (hydrogen atom) | 122.5 |
| C-H | COC(O)(n1cnnn1)C1(CC(=O)n2c[c]nn2)CCCN1 + [H] (hydrogen atom) | 120.2 |
| C-H | COC(O)(n1cnnn1)C1(CC(=O)n2ccnn2)[CH]CCN1 + [H] (hydrogen atom) | 99.6 |
| C-H | COC(O)(n1cnnn1)C1(CC(=O)n2ccnn2)C[CH]CN1 + [H] (hydrogen atom) | 97.7 |
| C-H | COC(O)(n1cnnn1)C1(CC(=O)n2ccnn2)CC[CH]N1 + [H] (hydrogen atom) | 92.8 |
| N-H | COC(O)(n1cnnn1)C1(CC(=O)n2ccnn2)CCC[N]1 + [H] (hydrogen atom) | 98.1 |

## CC(C)(C)c1cc(S)cc(C(=O)O)c1

| bond | radicals formed | bond dissociation enthalpy (kcal/mol) |
| --- | --- | --- |
| C-C | [CH3] (methyl radical) + C[C](C)c1cc(S)cc(C(=O)O)c1 | 76.0 |
| C-C | C[C](C)C (tert-butyl radical) + O=C(O)c1c[c]cc(S)c1 | 99.4 |
| C-S | CC(C)(C)c1c[c]cc(C(=O)O)c1 + [SH] (sulfanyl radical) | 87.7 |
| C-C | CC(C)(C)c1c[c]cc(S)c1 + O=[C]O | 106.7 |
| C-O | CC(C)(C)c1cc(S)cc([C]=O)c1 + [OH] (hydroxyl radical) | 109.6 |
| C-H | [CH2]C(C)(C)c1cc(S)cc(C(=O)O)c1 + [H] (hydrogen atom) | 102.4 |
| C-H | CC(C)(C)c1[c]c(S)cc(C(=O)O)c1 + [H] (hydrogen atom) | 112.1 |
| S-H | CC(C)(C)c1cc([S])cc(C(=O)O)c1 + [H] (hydrogen atom) | 80.7 |
| C-H | CC(C)(C)c1cc(S)[c]c(C(=O)O)c1 + [H] (hydrogen atom) | 114.2 |
| O-H | CC(C)(C)c1cc(S)cc(C([O])=O)c1 + [H] (hydrogen atom) | 109.4 |
| C-H | CC(C)(C)c1[c]c(C(=O)O)cc(S)c1 + [H] (hydrogen atom) | 113.1 |

## CSC1CCN(C(N)=O)C(=O)C1

| bond | radicals formed | bond dissociation enthalpy (kcal/mol) |
| --- | --- | --- |
| C-S | [CH3] (methyl radical) + NC(=O)N1CCC([S])CC1=O | 74.6 |
| C-S | C[S] + NC(=O)N1CC[CH]CC1=O | 70.3 |
| C-N | CSC1CC[N]C(=O)C1 + N[C]=O | 100.3 |
| C-N | CSC1CCN([C]=O)C(=O)C1 + [NH2] (amino radical) | 103.6 |
| C-H | [CH2]SC1CCN(C(N)=O)C(=O)C1 + [H] (hydrogen atom) | 93.9 |
| C-H | CS[C]1CCN(C(N)=O)C(=O)C1 + [H] (hydrogen atom) | 91.1 |
| C-H | CSC1[CH]CN(C(N)=O)C(=O)C1 + [H] (hydrogen atom) | 98.2 |
| C-H | CSC1C[CH]N(C(N)=O)C(=O)C1 + [H] (hydrogen atom) | 94.0 |
| N-H | CSC1CCN(C([NH])=O)C(=O)C1 + [H] (hydrogen atom) | 114.0 |
| C-H | CSC1[CH]C(=O)N(C(N)=O)CC1 + [H] (hydrogen atom) | 92.2 |

## C#CC=C(c1ccco1)C1CC1

| bond | radicals formed | bond dissociation enthalpy (kcal/mol) |
| --- | --- | --- |
| C-C | [C]#C + [CH]=C(c1ccco1)C1CC1 | 140.6 |
| C-C | C#CC=[C]C1CC1 + [c]1ccco1 | 124.8 |
| C-C | C#CC=[C]c1ccco1 + [CH]1CC1 | 107.3 |
| C-H | [C]#CC=C(c1ccco1)C1CC1 + [H] (hydrogen atom) | 123.9 |
| C-H | C#C[C]=C(c1ccco1)C1CC1 + [H] (hydrogen atom) | 102.3 |
| C-H | C#CC=C(c1[c]cco1)C1CC1 + [H] (hydrogen atom) | 120.0 |
| C-H | C#CC=C(c1c[c]co1)C1CC1 + [H] (hydrogen atom) | 120.0 |
| C-H | C#CC=C(c1cc[c]o1)C1CC1 + [H] (hydrogen atom) | 119.7 |
| C-H | C#CC=C([C]1CC1)c1ccco1 + [H] (hydrogen atom) | 92.8 |
| C-H | C#CC=C(c1ccco1)C1[CH]C1 + [H] (hydrogen atom) | 108.9 |

## CC(=O)Nc1cc(Cc2ccccc2)no1

| bond | radicals formed | bond dissociation enthalpy (kcal/mol) |
| --- | --- | --- |
| C-C | [CH3] (methyl radical) + O=[C]Nc1cc(Cc2ccccc2)no1 | 90.1 |
| C-N | C[C]=O (acetyl radical) + [NH]c1cc(Cc2ccccc2)no1 | 78.8 |
| C-N | CC([NH])=O + [c]1cc(Cc2ccccc2)no1 | 117.4 |
| C-C | CC(=O)Nc1c[c]no1 + [CH2]c1ccccc1 (benzyl radical) | 96.8 |
| C-C | [CH2]c1cc(NC(C)=O)on1 + [c]1ccccc1 (phenyl radical) | 94.2 |
| C-H | [CH2]C(=O)Nc1cc(Cc2ccccc2)no1 + [H] (hydrogen atom) | 97.8 |
| N-H | CC(=O)[N]c1cc(Cc2ccccc2)no1 + [H] (hydrogen atom) | 94.0 |
| C-H | CC(=O)Nc1[c]c(Cc2ccccc2)no1 + [H] (hydrogen atom) | 122.8 |
| C-H | CC(=O)Nc1cc([CH]c2ccccc2)no1 + [H] (hydrogen atom) | 84.3 |
| C-H | CC(=O)Nc1cc(Cc2[c]cccc2)no1 + [H] (hydrogen atom) | 112.7 |
| C-H | CC(=O)Nc1cc(Cc2c[c]ccc2)no1 + [H] (hydrogen atom) | 112.6 |
| C-H | CC(=O)Nc1cc(Cc2cc[c]cc2)no1 + [H] (hydrogen atom) | 112.9 |

## Cc1coc(CCO)n1

| bond | radicals formed | bond dissociation enthalpy (kcal/mol) |
| --- | --- | --- |
| C-C | [CH3] (methyl radical) + OCCc1n[c]co1 | 112.1 |
| C-C | Cc1co[c]n1 + [CH2]CO | 115.5 |
| C-C | [CH2]c1nc(C)co1 + [CH2]O | 77.6 |
| C-O | [CH2]Cc1nc(C)co1 + [OH] (hydroxyl radical) | 98.1 |
| C-H | [CH2]c1coc(CCO)n1 + [H] (hydrogen atom) | 91.0 |
| C-H | Cc1[c]oc(CCO)n1 + [H] (hydrogen atom) | 121.6 |
| C-H | Cc1coc([CH]CO)n1 + [H] (hydrogen atom) | 89.5 |
| C-H | Cc1coc(C[CH]O)n1 + [H] (hydrogen atom) | 94.9 |
| O-H | Cc1coc(CC[O])n1 + [H] (hydrogen atom) | 108.0 |